Computed conformers of CP(C)C[C@H](CCO)N=O (isolated molecules, atoms numbered as in the SMILES, hydrogens last, from a machine-learned potential, ±0.4 kJ/mol)

| conformer | shape | relative energy (kJ/mol) |
| --- | --- | --- |
| 1 | C1-P2-C4-C5 -73°; P2-C4-C5-C6 -65°; C4-C5-C6-C7 -177°; C5-C6-C7-O8 -53°; C6-C7-O8-H24 80° | 0.00 |
| 2 | C1-P2-C4-C5 -174°; P2-C4-C5-C6 47°; C4-C5-C6-C7 63°; C5-C6-C7-O8 -66°; C6-C7-O8-H24 -45° | 3.33 |
| 3 | C1-P2-C4-C5 -85°; P2-C4-C5-C6 -175°; C4-C5-C6-C7 170°; C5-C6-C7-O8 -66°; C6-C7-O8-H24 171° | 3.99 |
| 4 | C1-P2-C4-C5 -77°; P2-C4-C5-C6 -70°; C4-C5-C6-C7 163°; C5-C6-C7-O8 60°; C6-C7-O8-H24 -176° | 4.59 |
| 5 | C1-P2-C4-C5 179°; P2-C4-C5-C6 -174°; C4-C5-C6-C7 68°; C5-C6-C7-O8 55°; C6-C7-O8-H24 65° | 6.30 |